# Conformers (calculated, isolated molecules, atoms numbered as in the SMILES, hydrogens last, machine-learned potential, ±0.004 eV)

## COC[C@@H]1CC[C@@H](N)C1=O

conformer	shape	ΔE (eV)
1	C1-O2-C3-C4 174°; O2-C3-C4-C5 57°; C6-C7-N8-H22 151°	0.000
2	C1-O2-C3-C4 -177°; O2-C3-C4-C5 -64°; C6-C7-N8-H22 155°	0.039
3	C1-O2-C3-C4 -179°; O2-C3-C4-C5 -63°; C6-C7-N8-H22 58°	0.044
4	C1-O2-C3-C4 176°; O2-C3-C4-C5 54°; C6-C7-N8-H22 -65°	0.067
5	C1-O2-C3-C4 -74°; O2-C3-C4-C5 -59°; C6-C7-N8-H22 173°	0.092

## COC[C@@H]1CC[C@H](N)C1=O

conformer	shape	ΔE (eV)
1	C1-O2-C3-C4 175°; O2-C3-C4-C5 54°; C6-C7-N8-H22 -173°	0.000
2	C1-O2-C3-C4 176°; O2-C3-C4-C5 56°; C6-C7-N8-H22 -64°	0.021
3	C1-O2-C3-C4 174°; O2-C3-C4-C5 51°; C6-C7-N8-H22 -148°	0.028
4	C1-O2-C3-C4 179°; O2-C3-C4-C5 -68°; C6-C7-N8-H22 -150°	0.039
5	C1-O2-C3-C4 179°; O2-C3-C4-C5 -64°; C6-C7-N8-H22 -173°	0.065

## CS(=O)(=O)/C=C\P

conformer	shape	ΔE (eV)
1	C1-S2-C5-C6 96°; C5-C6-P7-H13 -49°	0.000
2	C1-S2-C5-C6 115°; C5-C6-P7-H13 159°	0.000
3	C1-S2-C5-C6 -179°; C5-C6-P7-H13 45°	0.236

## C#CC[C@@](O)(C#N)CP(C)C

conformer	shape	ΔE (eV)
1	C2-C3-C4-O5 -179°; C3-C4-O5-H15 -170°; C3-C4-C8-P9 174°; C4-C8-P9-C10 97°	0.000
2	C2-C3-C4-O5 -55°; C3-C4-O5-H15 52°; C3-C4-C8-P9 -60°; C4-C8-P9-C10 167°	0.027
3	C2-C3-C4-O5 -63°; C3-C4-O5-H15 -170°; C3-C4-C8-P9 174°; C4-C8-P9-C10 98°	0.074
4	C2-C3-C4-O5 -178°; C3-C4-O5-H15 -78°; C3-C4-C8-P9 65°; C4-C8-P9-C10 157°	0.079
5	C2-C3-C4-O5 62°; C3-C4-O5-H15 56°; C3-C4-C8-P9 -60°; C4-C8-P9-C10 163°	0.098